Conformers (computed, isolated molecules, atoms numbered as in the SMILES, hydrogens last, ±0.4 kJ/mol)

NS(=O)(=O)[C@H]1CNCCCS1:

conformer: shape | energy above the lowest (kJ/mol)
1: H12-N1-S2-O3 -55°; N1-S2-C5-C6 176° | 0.00
2: H12-N1-S2-O3 173°; N1-S2-C5-C6 170° | 4.34
3: H12-N1-S2-O3 174°; N1-S2-C5-C6 172° | 5.72
4: H12-N1-S2-O3 144°; N1-S2-C5-C6 -73° | 6.00
5: H12-N1-S2-O3 131°; N1-S2-C5-C6 54° | 7.19

NC(=O)OB(O)c1ccc(Cc2ccccn2)c(OCCl)c1F:

1: H24-N1-C2-O3 -177°; N1-C2-O4-B5 179°; C2-O4-B5-O6 0°; O4-B5-O6-H26 0°; O4-B5-C7-C8 4°; hydrogen bond O6-H···O3 1.83 Å | 0.00
2: H24-N1-C2-O3 4°; N1-C2-O4-B5 -180°; C2-O4-B5-O6 0°; O4-B5-O6-H26 0°; O4-B5-C7-C8 -179°; hydrogen bond O6-H···O3 1.83 Å | 0.79
3: H24-N1-C2-O3 -176°; N1-C2-O4-B5 179°; C2-O4-B5-O6 0°; O4-B5-O6-H26 0°; O4-B5-C7-C8 177°; hydrogen bond O6-H···O3 1.83 Å | 2.33
4: H24-N1-C2-O3 167°; N1-C2-O4-B5 15°; C2-O4-B5-O6 1°; O4-B5-O6-H26 180°; O4-B5-C7-C8 0°; hydrogen bond N1-H···O6 1.96 Å | 16.72
5: H24-N1-C2-O3 -12°; N1-C2-O4-B5 -155°; C2-O4-B5-O6 -157°; O4-B5-O6-H26 -172°; O4-B5-C7-C8 -146° | 29.52

C=CC/C=C/C(=C)CC:

1: C1-C2-C3-C4 -117°; C2-C3-C4-C5 -117°; C4-C5-C6-C7 -180°; C5-C6-C8-C9 180° | 0.00
2: C1-C2-C3-C4 10°; C2-C3-C4-C5 -116°; C4-C5-C6-C7 -179°; C5-C6-C8-C9 179° | 0.64
3: C1-C2-C3-C4 -117°; C2-C3-C4-C5 -116°; C4-C5-C6-C7 176°; C5-C6-C8-C9 -76° | 0.89
4: C1-C2-C3-C4 10°; C2-C3-C4-C5 -115°; C4-C5-C6-C7 177°; C5-C6-C8-C9 -76° | 1.27
5: C1-C2-C3-C4 117°; C2-C3-C4-C5 -10°; C4-C5-C6-C7 -179°; C5-C6-C8-C9 180° | 1.47

C=CC/C=C\C(=C)CC:

1: C1-C2-C3-C4 -127°; C2-C3-C4-C5 109°; C4-C5-C6-C7 -47°; C5-C6-C8-C9 -66° | 0.00
2: C1-C2-C3-C4 -116°; C2-C3-C4-C5 -127°; C4-C5-C6-C7 -50°; C5-C6-C8-C9 -64° | 0.05
3: C1-C2-C3-C4 13°; C2-C3-C4-C5 -120°; C4-C5-C6-C7 -54°; C5-C6-C8-C9 -67° | 0.45
4: C1-C2-C3-C4 -118°; C2-C3-C4-C5 -109°; C4-C5-C6-C7 49°; C5-C6-C8-C9 -176° | 0.60
5: C1-C2-C3-C4 -116°; C2-C3-C4-C5 -132°; C4-C5-C6-C7 -47°; C5-C6-C8-C9 178° | 1.26